Enthalpies of isomers (computed, isolated molecules, 298.15 K, machine-learned potential, ±2 kJ/mol)

C8H12O4:

isomer,relative enthalpy (kJ/mol)
CC#C[C@@](O)(COC(C)=O)OC,10.3
COC[C@@](O)(OC)c1ccco1,0.0

C6H9F2N3O3:

isomer,relative enthalpy (kJ/mol)
CO[C@@H](CCOc1nnno1)C(F)F,75.3
CO[C@@H](N)[C@@H](CF)Oc1nc(F)no1,0.0